Heats of reaction, calculated (isolated molecules, 298.15 K, ±3 kJ/mol)

reaction	type	heat of reaction (kJ/mol)	Gibbs energy of reaction (kJ/mol)
CCc1cncc(CO)c1 + chlorine (ClCl) -> CCc1cncc(CO)c1Cl + hydrogen chloride (Cl)	chlorination of the aromatic ring	-126.5	-121.1
CCc1cncc(CO)c1 + chlorine (ClCl) -> CCc1cncc(C(O)Cl)c1 + hydrogen chloride (Cl)	chlorination of a saturated carbon	-137.1	-133.2
CCc1cncc(CO)c1 + nitric acid (O[N+](=O)[O-]) -> CCc1cc(CO)cnc1[N+](=O)[O-] + water (O)	nitration of the aromatic ring with nitric acid	-116.3	-109.3
CCc1cncc(CO)c1 + methane (C) -> CCc1cncc(C)c1 + methanol (CO)	exchange of groups with methane	18.7	8.7
Oc1ncc(C(F)(F)F)cn1 + chlorine (ClCl) -> Oc1ncc(C(F)(F)F)c(Cl)n1 + hydrogen chloride (Cl)	chlorination of the aromatic ring	-117.7	-114.5
Oc1ncc(C(F)(F)F)cn1 + nitric acid (O[N+](=O)[O-]) -> O=[N+]([O-])c1nc(O)ncc1C(F)(F)F + water (O)	nitration of the aromatic ring with nitric acid	-84.7	-79.0
Oc1ncc(C(F)(F)F)cn1 + methane (C) -> Cc1cnc(O)nc1 + fluoroform (FC(F)F)	exchange of groups with methane	13.7	3.9
Nc1cccc(OCC(F)(F)F)c1 + methane (C) -> CC(F)(F)F + COc1cccc(N)c1	exchange of groups with methane	-2.4	-9.3
Nc1cccc(OCC(F)(F)F)c1 + chlorine (ClCl) -> Nc1cccc(OC(Cl)C(F)(F)F)c1 + hydrogen chloride (Cl)	chlorination of a saturated carbon	-114.1	-110.5
Nc1cccc(OCC(F)(F)F)c1 + chlorine (ClCl) -> Nc1ccc(Cl)c(OCC(F)(F)F)c1 + hydrogen chloride (Cl)	chlorination of the aromatic ring	-110.2	-108.0
Nc1cccc(OCC(F)(F)F)c1 + chlorine (ClCl) -> Nc1cc(OCC(F)(F)F)ccc1Cl + hydrogen chloride (Cl)	chlorination of the aromatic ring	-125.0	-121.8
O=c1cc(F)oc2ccccc12 + nitric acid (O[N+](=O)[O-]) -> O=c1cc(F)oc2cc([N+](=O)[O-])ccc12 + water (O)	nitration of the aromatic ring with nitric acid	-115.3	-109.7
O=c1cc(F)oc2ccccc12 + chlorine (ClCl) -> O=c1c(Cl)c(F)oc2ccccc12 + hydrogen chloride (Cl)	chlorination of the aromatic ring	-97.3	-95.3
O=c1cc(F)oc2ccccc12 + chlorine (ClCl) -> O=c1cc(F)oc2cc(Cl)ccc12 + hydrogen chloride (Cl)	chlorination of the aromatic ring	-118.6	-116.7
O=c1cc(F)oc2ccccc12 + nitric acid (O[N+](=O)[O-]) -> O=c1cc(F)oc2cccc([N+](=O)[O-])c12 + water (O)	nitration of the aromatic ring with nitric acid	-85.0	-79.6